## Isomers (computed, gas phase, 298.15 K)

### C15H20ClNOS2 (±0.3 kcal/mol)

isomer	ΔH relative to the lowest isomer listed (kcal/mol)
CC(C)Cc1ccc([C@H](Cl)C[C@@]2(C=O)CSCS2)cn1	1.0
CC(C)Cc1ccc([C@H](Cl)C[C@]2(C=O)CSCS2)cn1	0.0

### C9H14O2 (±0.5 kcal/mol)

isomer	ΔH relative to the lowest isomer listed (kcal/mol)
CC(=O)/C=C\[C@H]1C[C@@H]1CCO	33.0
CC(=O)O[C@H]1C[C@@H]1C1CCC1	32.0
O=C(O)C[C@H]1C[C@@H]1C1CCC1	22.5
CC(=O)C[C@H]1C[C@H]1CC(C)=O	17.2
CC(=O)[C@@H]1CC[C@@H](C=O)CC1	0.0

### C6H7N3O3S (±0.6 kcal/mol)

isomer	ΔH relative to the lowest isomer listed (kcal/mol)
COC(=O)[C@H]1c2onnc2S[C@@H]1N	64.6
O=C(c1ncsn1)[C@H](/C=N\O)CO	63.9
CC(=O)c1cncc(S(N)(=O)=O)n1	30.2
NS(=O)(=O)[C@H]1Cc2cncnc2O1	24.4
COC(=O)c1nsc(NC(C)=O)n1	0.0

### C8H16N2O (±0.2 kcal/mol)

isomer	ΔH relative to the lowest isomer listed (kcal/mol)
O/N=C/[C@H]1CCCCNCC1	0.1
O/N=C\[C@H]1CCCCNCC1	0.0

### C8H7NO2 (±0.2 kcal/mol)

isomer	ΔH relative to the lowest isomer listed (kcal/mol)
C#C/C(O)=C\C(=O)CCC#N	8.8
C#C/C(O)=C/C(=O)CCC#N	0.0

### C10H16N2 (±0.5 kcal/mol)

isomer	ΔH relative to the lowest isomer listed (kcal/mol)
CC(C)c1ncccc1N(C)C	6.4
N#C[C@H]1CCC[C@@H]2CNC[C@@H]2C1	4.1
CC(C)c1cccnc1N(C)C	3.5
CC(C)c1ccc(N(C)C)nc1	0.0